**Calculated geometry (gas phase, Å, at the energy minimum)**

**CSCC(=O)C(C)=O, C5H8O2S**

16
CSCC(=O)C(C)=O
H -1.8224 1.0750 -1.0434
O -0.4212 0.4168 2.4451
H 2.2453 -0.5144 1.1971
C -1.4800 0.5001 -0.1870
S -1.5195 -1.2764 -0.5473
C 0.4073 0.4819 1.5659
H -1.3213 -0.7346 -2.8850
C -0.7084 -1.2579 -2.1549
H -2.1170 0.6528 0.6793
H 0.2719 -0.7903 -2.0932
C -0.0482 0.7979 0.1317
H 2.0794 0.1783 2.8348
C 1.8808 0.3318 1.7796
H -0.5956 -2.2964 -2.4557
O 0.7500 1.2205 -0.6771
H 2.3988 1.2148 1.4101

Rotational constants (GHz): 2.777, 1.153, 1.006

**C[Si](C)(C)CC(=O)C(=O)CCc1ccccc1, C14H20O2Si**

37
C[Si](C)(C)CC(=O)C(=O)CCc1ccccc1
H -3.3133 -1.6721 0.5050
H -3.9705 1.7982 -1.4146
H -4.5277 0.1366 -1.6064
O -1.4617 -1.6956 2.2530
C -3.9658 0.8083 -0.9557
H 3.3694 -1.7757 1.6396
H -4.4954 0.8763 -0.0048
C 2.3274 2.5319 -0.2027
O 0.2956 -2.2929 -0.6492
H -1.7464 1.2641 1.4781
H 2.1132 1.8155 -2.2149
H -2.2276 -2.2634 -0.7931
H 2.7323 0.5542 2.5191
H 2.2535 3.5745 -0.4772
Si -2.2185 0.2007 -0.7125
H 1.3307 -3.0959 1.9216
H 0.9683 -1.4500 2.3842
H 2.7892 -2.2421 0.0442
C -1.3004 1.2983 0.4828
H -1.8712 -0.4972 -3.0602
H 2.2788 -0.5669 -1.5808
H -0.2507 1.0086 0.5740
H 2.5660 2.9324 1.8942
C -1.2900 -1.7814 1.0539
C 1.2504 -2.0744 1.5383
C 2.5192 -0.1724 0.5101
C -2.3393 -1.5585 0.0309
C 2.5025 2.1706 1.1298
C -1.3289 0.1256 -2.3472
H -1.3181 2.3338 0.1385
H -1.2326 1.1243 -2.7770
C 2.3464 0.2014 -0.8219
C 2.5703 -1.6234 0.9134
C 2.2504 1.5439 -1.1773
H -0.3303 -0.2932 -2.2263
C 2.5958 0.8292 1.4804
C 0.1289 -2.0732 0.5310

Rotational constants (GHz): 0.564, 0.347, 0.274